## Vibrations of CSc1cc(Br)cc(C2CC2)c1, C10H11BrS, computed (isolated molecules, harmonic)

Harmonic vibrations (cm^-1): 40, 58, 113, 115, 130, 168, 198, 255, 261, 286, 310, 346, 425, 460, 529, 559, 592, 694, 745, 781, 793, 832, 839, 853, 871, 886, 934, 953, 976, 988, 1010, 1053, 1076, 1077, 1132, 1139, 1143, 1207, 1215, 1254, 1278, 1333, 1358, 1393, 1460, 1472, 1477, 1478, 1495, 1519, 1602, 1637, 3047, 3138, 3146, 3149, 3150, 3170, 3175, 3200, 3230, 3232, 3245
Zero-point energy: 4.939 eV
Entropy at 298.15 K (vibrations below 60 cm^-1 counted as 60): 467.8 J/(mol K)
Rotational constants (GHz): 0.512, 0.480, 0.253